Conformers (calculated, isolated molecules, atoms numbered as in the SMILES, hydrogens last, from a machine-learned potential, ±0.4 kJ/mol)

C=C[C@@H](C[C@@H](C=C)C(F)(F)F)c1ccc(Cl)cc1

conformer: shape | energy above the lowest (kJ/mol)
1: C1-C2-C3-C4 -129°; C2-C3-C4-C5 -176°; C3-C4-C5-C6 64°; C4-C5-C6-C7 -118°; C4-C5-C8-F9 -62° | 0.00
2: C1-C2-C3-C4 116°; C2-C3-C4-C5 -178°; C3-C4-C5-C6 71°; C4-C5-C6-C7 13°; C4-C5-C8-F9 180° | 6.56
3: C1-C2-C3-C4 -130°; C2-C3-C4-C5 -175°; C3-C4-C5-C6 69°; C4-C5-C6-C7 15°; C4-C5-C8-F9 61° | 6.61
4: C1-C2-C3-C4 115°; C2-C3-C4-C5 -58°; C3-C4-C5-C6 165°; C4-C5-C6-C7 -116°; C4-C5-C8-F9 -178° | 9.61
5: C1-C2-C3-C4 117°; C2-C3-C4-C5 -59°; C3-C4-C5-C6 167°; C4-C5-C6-C7 7°; C4-C5-C8-F9 -175° | 12.11

C=C[C@H](C[C@@H](C=C)C(F)F)C(C)C

1: C1-C2-C3-C4 -118°; C2-C3-C4-C5 59°; C3-C4-C5-C6 65°; C4-C5-C6-C7 -123°; C4-C5-C8-F9 -59° | 0.00
2: C1-C2-C3-C4 -121°; C2-C3-C4-C5 68°; C3-C4-C5-C6 71°; C4-C5-C6-C7 12°; C4-C5-C8-F9 60° | 5.11
3: C1-C2-C3-C4 10°; C2-C3-C4-C5 72°; C3-C4-C5-C6 67°; C4-C5-C6-C7 -121°; C4-C5-C8-F9 60° | 6.67
4: C1-C2-C3-C4 31°; C2-C3-C4-C5 59°; C3-C4-C5-C6 61°; C4-C5-C6-C7 -122°; C4-C5-C8-F9 -58° | 7.84
5: C1-C2-C3-C4 -118°; C2-C3-C4-C5 -178°; C3-C4-C5-C6 -180°; C4-C5-C6-C7 -114°; C4-C5-C8-F9 -179° | 9.37

C=C[C@@H](C[C@@H](C=C)C(C)C)C(F)F

1: C1-C2-C3-C4 0°; C2-C3-C4-C5 -178°; C3-C4-C5-C6 56°; C4-C5-C6-C7 -127°; C4-C5-C8-C9 67° | 0.00
2: C1-C2-C3-C4 -104°; C2-C3-C4-C5 -58°; C3-C4-C5-C6 -180°; C4-C5-C6-C7 -118°; C4-C5-C8-C9 177° | 0.35
3: C1-C2-C3-C4 -22°; C2-C3-C4-C5 -64°; C3-C4-C5-C6 -180°; C4-C5-C6-C7 -117°; C4-C5-C8-C9 177° | 0.51
4: C1-C2-C3-C4 113°; C2-C3-C4-C5 176°; C3-C4-C5-C6 64°; C4-C5-C6-C7 17°; C4-C5-C8-C9 70° | 1.57
5: C1-C2-C3-C4 -113°; C2-C3-C4-C5 -174°; C3-C4-C5-C6 52°; C4-C5-C6-C7 -121°; C4-C5-C8-C9 56° | 2.41

C=C[C@H](C[C@@H](C=C)C(F)F)OC(F)(F)F

1: C1-C2-C3-C4 -117°; C2-C3-C4-C5 66°; C3-C4-C5-C6 65°; C4-C5-C6-C7 -124°; C4-C5-C8-F9 59° | 0.00
2: C1-C2-C3-C4 -116°; C2-C3-C4-C5 179°; C3-C4-C5-C6 156°; C4-C5-C6-C7 -122°; C4-C5-C8-F9 57° | 2.98
3: C1-C2-C3-C4 -116°; C2-C3-C4-C5 65°; C3-C4-C5-C6 68°; C4-C5-C6-C7 14°; C4-C5-C8-F9 177° | 3.45
4: C1-C2-C3-C4 116°; C2-C3-C4-C5 62°; C3-C4-C5-C6 58°; C4-C5-C6-C7 -124°; C4-C5-C8-F9 59° | 3.92
5: C1-C2-C3-C4 -117°; C2-C3-C4-C5 173°; C3-C4-C5-C6 76°; C4-C5-C6-C7 -134°; C4-C5-C8-F9 -58° | 5.05

C=C[C@@H](C[C@@H](C=C)C(F)F)OC(F)(F)F

1: C1-C2-C3-C4 3°; C2-C3-C4-C5 -174°; C3-C4-C5-C6 70°; C4-C5-C6-C7 -124°; C4-C5-C8-F9 59° | 0.00
2: C1-C2-C3-C4 -117°; C2-C3-C4-C5 -174°; C3-C4-C5-C6 68°; C4-C5-C6-C7 22°; C4-C5-C8-F9 -55° | 3.68
3: C1-C2-C3-C4 6°; C2-C3-C4-C5 -176°; C3-C4-C5-C6 68°; C4-C5-C6-C7 18°; C4-C5-C8-F9 177° | 6.50
4: C1-C2-C3-C4 114°; C2-C3-C4-C5 -61°; C3-C4-C5-C6 164°; C4-C5-C6-C7 -121°; C4-C5-C8-F9 60° | 7.18
5: C1-C2-C3-C4 123°; C2-C3-C4-C5 -57°; C3-C4-C5-C6 179°; C4-C5-C6-C7 -114°; C4-C5-C8-F9 -58° | 8.33

C=C[C@H](C[C@@H](C=C)C(F)F)c1ccccc1

1: C1-C2-C3-C4 -118°; C2-C3-C4-C5 65°; C3-C4-C5-C6 68°; C4-C5-C6-C7 -121°; C4-C5-C8-F9 -58° | 0.00
2: C1-C2-C3-C4 0°; C2-C3-C4-C5 -178°; C3-C4-C5-C6 166°; C4-C5-C6-C7 -121°; C4-C5-C8-F9 -54° | 3.77
3: C1-C2-C3-C4 -117°; C2-C3-C4-C5 67°; C3-C4-C5-C6 65°; C4-C5-C6-C7 -122°; C4-C5-C8-F9 58° | 3.89
4: C1-C2-C3-C4 127°; C2-C3-C4-C5 -180°; C3-C4-C5-C6 -178°; C4-C5-C6-C7 -112°; C4-C5-C8-F9 -176° | 4.53
5: C1-C2-C3-C4 -115°; C2-C3-C4-C5 -178°; C3-C4-C5-C6 164°; C4-C5-C6-C7 9°; C4-C5-C8-F9 63° | 7.43